Computed reaction enthalpies from bond strengths (isolated molecules, 298.15 K, bond dissociation enthalpies in kJ/mol, ±2 kJ/mol):

NC(=O)c1cocc1-c1ccccc1 + hydrogen bromide (Br) → NBr + O=Cc1cocc1-c1ccccc1: ΔH 185.0 kJ/mol
  broken: N-C in NC(=O)c1cocc1-c1ccccc1 412.9, Br-H in hydrogen bromide (Br) 364.7
  formed: N-Br in NBr 217.8, C-H in O=Cc1cocc1-c1ccccc1 374.8

NC(=O)c1cocc1Br + water (O) → O=C(O)c1cocc1Br + ammonia (N): ΔH 10.7 kJ/mol
  broken: C-N in NC(=O)c1cocc1Br 418.0, O-H in water (O) 496.4
  formed: C-O in O=C(O)c1cocc1Br 455.1, N-H in ammonia (N) 448.6

NC(=O)c1cocc1C(=O)O + hydrogen peroxide (OO) → O=C(O)c1cocc1O + NC(=O)O: ΔH -279.3 kJ/mol
  broken: C-C in NC(=O)c1cocc1C(=O)O 466.9, O-O in hydrogen peroxide (OO) 209.5
  formed: C-O in O=C(O)c1cocc1O 498.6, C-O in NC(=O)O 457.1

NC(=O)c1cocc1C1CC1 + ammonia (N) → urea (NC(N)=O) + c1cc(C2CC2)co1: ΔH -2.9 kJ/mol
  broken: C-C in NC(=O)c1cocc1C1CC1 454.3, N-H in ammonia (N) 448.6
  formed: C-N in urea (NC(N)=O) 405.5, C-H in c1cc(C2CC2)co1 500.3